Enthalpies of homolysis (calculated, gas phase, 298.15 K, some bonds left out, from a machine-learned potential, ±2 kJ/mol)

**FC(F)c1nc[nH]n1**

bond: radicals formed, enthalpy of homolysis (kJ/mol)
- C-F: [F] + F[CH]c1nc[nH]n1, 457
- C-C: F[CH]F + [c]1nc[nH]n1, 460
- C-H: F[C](F)c1nc[nH]n1 + [H], 406
- C-H: FC(F)c1n[c][nH]n1 + [H], 495
- N-H: FC(F)C1=N[N]C=N1 + [H], 463

**C1CC2NCNCC2N1**

- C-H: [CH]1CC2NCNCC2N1 + [H], 379
- C-H: [CH]1CNC2CNCNC12 + [H], 406
- C-H: C1NCC2NCC[C]2N1 + [H], 380
- N-H: C1[N]C2CCNC2CN1 + [H], 400
- C-H: [CH]1NCC2NCCC2N1 + [H], 366
- N-H: C1CC2NC[N]CC2N1 + [H], 394
- C-H: [CH]1NCNC2CCNC12 + [H], 374
- C-H: C1CC2NCNC[C]2N1 + [H], 381
- N-H: C1CC2NCNCC2[N]1 + [H], 373

**Cc1cccc(C=Cc2ccncc2)c1**

- C-C: [CH3] + [c]1cccc(C=Cc2ccncc2)c1, 432
- C-C: Cc1c[c]ccc1 + [CH]=Cc1ccncc1, 491
- C-C: [CH]=Cc1cccc(C)c1 + [c]1ccncc1, 489
- C-H: [CH2]c1cccc(C=Cc2ccncc2)c1 + [H], 376
- C-H: Cc1[c]ccc(C=Cc2ccncc2)c1 + [H], 472
- C-H: Cc1c[c]cc(C=Cc2ccncc2)c1 + [H], 471
- C-H: Cc1cc[c]c(C=Cc2ccncc2)c1 + [H], 470
- C-H: Cc1cccc([C]=Cc2ccncc2)c1 + [H], 434
- C-H: Cc1cccc(C=[C]c2ccncc2)c1 + [H], 437
- C-H: Cc1cccc(C=Cc2[c]cncc2)c1 + [H], 470
- C-H: Cc1cccc(C=Cc2c[c]ncc2)c1 + [H], 449
- C-H: Cc1[c]c(C=Cc2ccncc2)ccc1 + [H], 468

**N#Cc1ccc2ccc(N)nc2c1**

- C-C: [C]#N + Nc1ccc2cc[c]cc2n1, 559
- C-N: N#Cc1ccc2cc[c]nc2c1 + [NH2], 445
- C-H: N#Cc1[c]cc2ccc(N)nc2c1 + [H], 482
- C-H: N#Cc1c[c]c2ccc(N)nc2c1 + [H], 474
- C-H: N#Cc1ccc2[c]cc(N)nc2c1 + [H], 473
- C-H: N#Cc1ccc2c[c]c(N)nc2c1 + [H], 472
- N-H: N#Cc1ccc2ccc([NH])nc2c1 + [H], 407
- C-H: N#Cc1[c]c2nc(N)ccc2cc1 + [H], 488

**Nc1nc(C2CC2)c[nH]1**

- C-N: [NH2] + [c]1nc(C2CC2)c[nH]1, 453
- C-C: Nc1n[c]c[nH]1 + [CH]1CC1, 494
- N-H: [NH]c1nc(C2CC2)c[nH]1 + [H], 338
- C-H: Nc1nc([C]2CC2)c[nH]1 + [H], 412
- C-H: Nc1nc(C2[CH]C2)c[nH]1 + [H], 454
- C-H: Nc1nc(C2CC2)[c][nH]1 + [H], 484
- N-H: NC1=NC(C2CC2)=C[N]1 + [H], 322

**N#CCC1C=COC=C1**

- C-C: [C]#N + [CH2]C1C=COC=C1, 510
- C-C: [CH2]C#N + [CH]1C=COC=C1, 243
- C-H: N#C[CH]C1C=COC=C1 + [H], 393
- C-H: N#CC[C]1C=COC=C1 + [H], 316
- C-H: N#CCC1[C]=COC=C1 + [H], 475
- C-H: N#CCC1C=[C]OC=C1 + [H], 476

**CCNC(=O)C(N)C(C)(C)C**

- C-C: [CH3] + [CH2]NC(=O)C(N)C(C)(C)C, 348
- C-N: [CH2]C + CC(C)(C)C(N)C([NH])=O, 406
- C-N: CC[NH] + CC(C)(C)C(N)[C]=O, 406
- C-C: CCN[C]=O + CC(C)(C)[CH]N, 343
- C-N: CCNC(=O)[CH]C(C)(C)C + [NH2], 345
- C-C: CCNC(=O)[CH]N + C[C](C)C, 309
- C-C: CCNC(=O)C(N)[C](C)C + [CH3], 356
- C-H: [CH2]CNC(=O)C(N)C(C)(C)C + [H], 429
- N-H: CC[N]C(=O)C(N)C(C)(C)C + [H], 457
- C-H: CCNC(=O)[C](N)C(C)(C)C + [H], 362
- N-H: CCNC(=O)C([NH])C(C)(C)C + [H], 424
- C-H: [CH2]C(C)(C)C(N)C(=O)NCC + [H], 428